Tautomeric equilibria, computed (gas phase, 298.15 K, ±0.4 kcal/mol)

tautomer A	tautomer B	ΔH (A to B) (kcal/mol)	ΔG (A to B) (kcal/mol)
CC(=O)OC(=C=O)CO	C=C(O)OC(=C=O)CO	26.1	26.8
CC(=O)OC(C)=C=O	C=C(O)OC(C)=C=O	24.6	25.2
CC(=O)OCC=C=O	C=C(O)OCC=C=O	27.1	27.4
CC(=O)OCC=C=O	C=C(O)OCC#CO	59.3	59.0
CC(=O)OCC=C=O	CC(=O)OCC#CO	33.2	32.3
CC(C)(C)CC=C=O	CC(C)(C)CC#CO	29.5	28.5